Calculated heats of reaction (gas phase, 298.15 K, from a machine-learned potential, ±0.8 kcal/mol):

{"reaction": "C=Cc1cc(F)[nH]n1 + water (O) ⇌ OCCc1cc(F)[nH]n1", "type": "addition of water to the C=C bond", "delta_h_kcal_per_mol": -8.4, "delta_g_kcal_per_mol": 3.1}
{"reaction": "CC(C)(C)COc1cccc(C(F)(F)F)c1 + nitric acid (O[N+](=O)[O-]) ⇌ CC(C)(C)COc1ccc([N+](=O)[O-])c(C(F)(F)F)c1 + water (O)", "type": "nitration of the aromatic ring with nitric acid", "delta_h_kcal_per_mol": -22.7, "delta_g_kcal_per_mol": -20.8}
{"reaction": "CC(C)(C)COc1cccc(C(F)(F)F)c1 + chlorine (ClCl) ⇌ CC(C)(CCl)COc1cccc(C(F)(F)F)c1 + hydrogen chloride (Cl)", "type": "chlorination of a saturated carbon", "delta_h_kcal_per_mol": -28.8, "delta_g_kcal_per_mol": -27.8}
{"reaction": "Brc1csc(-c2ccccc2)n1 + nitric acid (O[N+](=O)[O-]) ⇌ O=[N+]([O-])c1ccc(-c2nc(Br)cs2)cc1 + water (O)", "type": "nitration of the aromatic ring with nitric acid", "delta_h_kcal_per_mol": -29.6, "delta_g_kcal_per_mol": -28.2}
{"reaction": "Brc1csc(-c2ccccc2)n1 + hydrogen chloride (Cl) ⇌ Clc1csc(-c2ccccc2)n1 + hydrogen bromide (Br)", "type": "exchange of bromine for chlorine", "delta_h_kcal_per_mol": 1.0, "delta_g_kcal_per_mol": 1.0}
{"reaction": "NC(=O)c1cccc(C=CCBr)c1 + nitric acid (O[N+](=O)[O-]) ⇌ NC(=O)c1cccc(C=CCBr)c1[N+](=O)[O-] + water (O)", "type": "nitration of the aromatic ring with nitric acid", "delta_h_kcal_per_mol": -23.4, "delta_g_kcal_per_mol": -22.3}
{"reaction": "NC(=O)c1cccc(C=CCBr)c1 + methane (C) ⇌ bromomethane (CBr) + CC=Cc1cccc(C(N)=O)c1", "type": "exchange of groups with methane", "delta_h_kcal_per_mol": 3.5, "delta_g_kcal_per_mol": 1.2}
{"reaction": "C=Cc1cccc(C(=O)NCC(N)=O)c1 + nitric acid (O[N+](=O)[O-]) ⇌ C=Cc1ccc([N+](=O)[O-])c(C(=O)NCC(N)=O)c1 + water (O)", "type": "nitration of the aromatic ring with nitric acid", "delta_h_kcal_per_mol": -25.2, "delta_g_kcal_per_mol": -23.8}
{"reaction": "C=Cc1cccc(C(=O)NCC(N)=O)c1 + hydrogen ([H][H]) ⇌ CCc1cccc(C(=O)NCC(N)=O)c1", "type": "hydrogenation of the C=C bond", "delta_h_kcal_per_mol": -28.5, "delta_g_kcal_per_mol": -19.9}
{"reaction": "O=C(C1CCC1)C1CC1 + methane (C) ⇌ methylcyclopropane (CC1CC1) + formylcyclobutane (O=CC1CCC1)", "type": "exchange of groups with methane", "delta_h_kcal_per_mol": 13.0, "delta_g_kcal_per_mol": 11.0}
{"reaction": "O=C(C1CCC1)C1CC1 + hydrogen ([H][H]) ⇌ CCC(C)C(=O)C1CC1", "type": "opening of the four-membered ring with hydrogen", "delta_h_kcal_per_mol": -35.2, "delta_g_kcal_per_mol": -27.7}